Calculated enthalpies of homolysis (isolated molecules, 298.15 K, from a machine-learned potential, ±2 kJ/mol):

CC(=O)C1COC(O)C1:

bond: radicals formed | enthalpy of homolysis (kJ/mol)
- O-H: CC(=O)C1COC([O])C1 + [H] | 447
- C-H: CC(=O)C1[CH]C(O)OC1 + [H] | 422
- C-O: CC(=O)C1C[CH]OC1 + [OH] | 417
- C-H: CC(=O)C1CO[C](O)C1 + [H] | 406
- C-H: [CH2]C(=O)C1COC(O)C1 + [H] | 402
- C-H: CC(=O)C1[CH]OC(O)C1 + [H] | 385
- C-H: CC(=O)[C]1COC(O)C1 + [H] | 372
- C-C: [CH3] + O=[C]C1COC(O)C1 | 357
- C-C: C[C]=O + OC1C[CH]CO1 | 342

O=C(C[SiH3])CC1CO1:

- C-H: O=C(C[SiH3])CC1[CH]O1 + [H] | 435
- C-H: O=C(C[SiH3])C[C]1CO1 + [H] | 431
- C-H: O=C([CH][SiH3])CC1CO1 + [H] | 396
- Si-H: O=C(C[SiH2])CC1CO1 + [H] | 385
- C-H: O=C([CH]C1CO1)C[SiH3] + [H] | 381
- C-C: [CH2]C(=O)C[SiH3] + [CH]1CO1 | 378
- C-C: O=[C]CC1CO1 + [CH2][SiH3] | 350
- C-Si: [CH2]C(=O)CC1CO1 + [SiH3] | 343
- C-C: O=[C]C[SiH3] + [CH2]C1CO1 | 339

C=COCC=CB(O)O:

- B-O: C=COCC=C[B]O + [OH] | 620
- C-B: [CH]=CCOC=C + O[B]O | 487
- O-H: C=COCC=CB([O])O + [H] | 482
- C-H: [CH]=COCC=CB(O)O + [H] | 473
- C-H: C=[C]OCC=CB(O)O + [H] | 461
- C-H: C=COC[C]=CB(O)O + [H] | 444
- C-H: C=COCC=[C]B(O)O + [H] | 434
- C-O: [CH]=C + [O]CC=CB(O)O | 422
- C-C: [CH2]OC=C + [CH]=CB(O)O | 405
- C-H: C=CO[CH]C=CB(O)O + [H] | 335
- C-O: C=C[O] + [CH2]C=CB(O)O | 204

CC(C)C1CCC(CO)CC1:

- O-H: CC(C)C1CCC(C[O])CC1 + [H] | 437
- C-H: [CH2]C(C)C1CCC(CO)CC1 + [H] | 424
- C-H: CC(C)C1C[CH]C(CO)CC1 + [H] | 414
- C-H: CC(C)C1[CH]CC(CO)CC1 + [H] | 413
- C-H: CC(C)C1CC[C](CO)CC1 + [H] | 408
- C-H: CC(C)[C]1CCC(CO)CC1 + [H] | 406
- C-H: C[C](C)C1CCC(CO)CC1 + [H] | 403
- C-H: CC(C)C1CCC([CH]O)CC1 + [H] | 399
- C-O: [CH2]C1CCC(C(C)C)CC1 + [OH] | 394
- C-C: [CH3] + C[CH]C1CCC(CO)CC1 | 364
- C-C: CC(C)C1CC[CH]CC1 + [CH2]O | 360
- C-C: C[CH]C + OCC1CC[CH]CC1 | 358

CCOc1ncc(C(=O)OC2CCCO2)cc1Br:

- C-H: CCOc1ncc(C(=O)OC2CCCO2)[c]c1Br + [H] | 481
- C-H: CCOc1n[c]c(C(=O)OC2CCCO2)cc1Br + [H] | 458
- C-C: CCOc1nc[c]cc1Br + O=[C]OC1CCCO1 | 452
- C-O: CC[O] + O=C(OC1CCCO1)c1cn[c]c(Br)c1 | 444
- C-H: [CH2]COc1ncc(C(=O)OC2CCCO2)cc1Br + [H] | 432
- C-H: CCOc1ncc(C(=O)OC2[CH]CCO2)cc1Br + [H] | 415
- C-H: CCOc1ncc(C(=O)O[C]2CCCO2)cc1Br + [H] | 413
- C-H: CCOc1ncc(C(=O)OC2C[CH]CO2)cc1Br + [H] | 412
- C-O: CCOc1ncc([C]=O)cc1Br + [O]C1CCCO1 | 412
- C-H: C[CH]Oc1ncc(C(=O)OC2CCCO2)cc1Br + [H] | 409
- C-H: CCOc1ncc(C(=O)OC2CC[CH]O2)cc1Br + [H] | 400
- C-O: CCOc1ncc(C([O])=O)cc1Br + [CH]1CCCO1 | 385
- C-C: [CH3] + [CH2]Oc1ncc(C(=O)OC2CCCO2)cc1Br | 378
- C-Br: CCOc1[c]cc(C(=O)OC2CCCO2)cn1 + [Br] | 343
- C-O: [CH2]C + [O]c1ncc(C(=O)OC2CCCO2)cc1Br | 318

COc1c[nH]c2cc(S)ccc12:

- C-H: COc1c[nH]c2[c]c(S)ccc12 + [H] | 477
- C-H: COc1[c][nH]c2cc(S)ccc12 + [H] | 477
- C-H: COc1c[nH]c2cc(S)c[c]c12 + [H] | 476
- C-H: COc1c[nH]c2cc(S)[c]cc12 + [H] | 474
- C-O: C[O] + Sc1ccc2[c]c[nH]c2c1 | 438
- C-H: [CH2]Oc1c[nH]c2cc(S)ccc12 + [H] | 409
- C-S: COc1c[nH]c2c[c]ccc12 + [SH] | 367
- N-H: COC1=C[N]c2cc(S)ccc21 + [H] | 349
- S-H: COc1c[nH]c2cc([S])ccc12 + [H] | 325
- C-O: [CH3] + [O]c1c[nH]c2cc(S)ccc12 | 226